Isomers of C12H20FN2O5PS, calculated (gas phase, 298.15 K, ±1.3 kJ/mol):

{"isomer": "CC[C@H]1CC[C@]2(NOP(C)C)SC[C@@](F)([N+](=O)[O-])[C@]12C(=O)O", "delta_h_relative_to_the_lowest_isomer_listed_kj_per_mol": 0}
{"isomer": "CC[C@H]1CC[C@]2(NOP(C)C)SC[C@](F)([N+](=O)[O-])[C@]12C(=O)O", "delta_h_relative_to_the_lowest_isomer_listed_kj_per_mol": 3}
{"isomer": "CC[C@H]1CC[C@]2(NOP(C)C)SC[C@](F)([N+](=O)[O-])[C@@]12C(=O)O", "delta_h_relative_to_the_lowest_isomer_listed_kj_per_mol": 54}
{"isomer": "CC[C@H]1CC[C@]2(NOP(C)C)SC[C@@](F)([N+](=O)[O-])[C@@]12C(=O)O", "delta_h_relative_to_the_lowest_isomer_listed_kj_per_mol": 87}